# Calculated geometry of CC(C)OC(=O)C[C@H](C)C1CCCC1, C12H22O2 (gas phase, Å, at the energy minimum)

36
CC(C)OC(=O)C[C@H](C)C1CCCC1 C12H22O2
H -0.7489 0.1062 -5.1948
C 0.1540 0.8705 -1.4199
C -0.2107 -0.1829 -0.4057
H 0.5591 0.9215 1.2455
C 0.0792 -1.0383 1.9415
H -0.8831 3.1521 -4.5721
C 0.8607 -0.9682 3.2673
H -1.1014 2.9985 -2.8268
H 0.1266 -2.0668 1.5610
H -1.4830 0.3027 2.5758
H 2.1921 -1.4396 0.2039
C 0.6259 -0.1029 0.8668
C 0.0779 1.4346 -3.7221
C 0.1871 0.6259 -4.9937
C -1.3626 -0.7676 2.3782
H -1.9984 1.9383 -3.9330
C -0.1441 -1.3287 4.3863
H -1.6080 -2.6187 3.4363
H 0.1691 -2.2034 4.9533
O 0.6440 1.9414 -1.1606
H 2.4722 0.2576 -0.2131
C -1.0489 2.4447 -3.7606
C -1.4877 -1.5604 3.6757
H 2.7131 -0.2939 1.4395
H 0.4036 1.2856 -5.8325
H 1.2336 0.0491 3.4062
O -0.1653 0.4762 -2.6643
H 0.9838 -0.1105 -4.9155
H -2.1056 -1.0569 1.6358
H 1.0188 1.9357 -3.4987
H -2.3427 -1.2636 4.2809
H -0.1267 -1.1661 -0.8718
H -1.2695 -0.0304 -0.1836
H 1.7282 -1.6257 3.2635
H -0.2298 -0.5055 5.0951
C 2.0875 -0.4105 0.5562

Rotational constants (GHz): 1.804, 0.251, 0.240